Computed enthalpies of isomers (isolated molecules, 298.15 K)

C10H10FNO2 (±0.2 kcal/mol)

isomer                    relative enthalpy (kcal/mol)
CCC(=O)O/N=C\c1ccc(F)cc1  2.1
CCC(=O)O/N=C/c1ccc(F)cc1  0.0

C5H10N2O3S (±0.5 kcal/mol)

isomer                       relative enthalpy (kcal/mol)
NS(=O)(=O)C1(/C=N/O)CCC1     45.7
CC(=O)N1CC[C@@H]1S(N)(=O)=O  0.0

C11H15NO2 (±0.2 kcal/mol)

isomer                            relative enthalpy (kcal/mol)
COc1ccc([C@@H]2O[C@@H]2N(C)C)cc1  0.8
COc1ccc([C@@H]2O[C@H]2N(C)C)cc1   0.0